**Geometry (calculated, isolated molecules, Å, at the energy minimum)**

**O=C(Nc1ccc2c[nH]cc2c1)[C@@]12CCC[C@H]1CCS2, C16H18N2OS**

38
C16H18N2OS
O 0.412 -0.344 -1.581
C 0.756 -0.559 -0.428
N -0.094 -0.536 0.628
C -1.479 -0.283 0.627
C -2.110 -0.419 1.909
C -3.444 -0.204 2.083
C -4.225 0.167 0.956
C -5.571 0.452 0.785
N -5.748 0.746 -0.534
C -4.575 0.666 -1.231
C -3.590 0.303 -0.326
C -2.196 0.072 -0.485
C 2.237 -0.861 -0.113
C 2.805 -1.743 -1.231
C 3.166 -0.740 -2.368
C 3.110 0.685 -1.753
C 3.124 0.389 -0.264
C 2.729 1.327 0.855
C 2.810 0.456 2.123
S 2.542 -1.309 1.622
H 0.313 -0.837 1.502
H -1.496 -0.704 2.755
H -3.895 -0.317 3.059
H -6.393 0.466 1.478
H -6.630 0.991 -0.944
H -4.534 0.865 -2.287
H -1.712 0.165 -1.442
H 2.100 -2.502 -1.564
H 3.698 -2.242 -0.855
H 2.460 -0.825 -3.188
H 4.161 -0.960 -2.754
H 2.197 1.192 -2.052
H 3.962 1.295 -2.050
H 4.132 0.024 -0.030
H 3.395 2.185 0.945
H 1.714 1.698 0.707
H 2.070 0.734 2.870
H 3.797 0.509 2.575

Rotational constants (GHz): 0.733, 0.165, 0.147

**C#C[C@@]1(SC)O[C@@H](F)C[C@@H](NN)C[C@H]1S(N)(=O)=O, C9H16FN3O3S2**

34
C9H16FN3O3S2
C 1.121 -2.357 -2.287
C 0.573 -1.875 -1.329
C -0.056 -1.354 -0.113
S -1.160 -2.619 0.612
C 0.063 -3.896 0.950
O 1.045 -1.065 0.739
C 0.740 -0.507 1.987
F 1.504 -1.185 2.903
C 1.110 0.949 1.996
C 0.185 1.781 1.114
N 0.733 3.132 1.100
N -0.149 4.042 0.447
C -0.032 1.216 -0.298
C -0.884 -0.057 -0.343
S -1.912 -0.062 -1.819
N -0.850 0.270 -3.025
O -2.462 -1.367 -1.980
O -2.753 1.088 -1.719
H 1.604 -2.782 -3.133
H 0.818 -3.537 1.642
H -0.487 -4.719 1.399
H 0.523 -4.233 0.024
H -0.304 -0.695 2.244
H 1.073 1.332 3.014
H 2.140 1.023 1.639
H -0.794 1.864 1.593
H 1.643 3.117 0.650
H 0.071 4.145 -0.537
H -0.033 4.943 0.887
H 0.925 1.032 -0.791
H -0.565 1.982 -0.860
H -1.652 -0.009 0.437
H -1.240 0.967 -3.644
H -0.536 -0.565 -3.499

Rotational constants (GHz): 0.390, 0.363, 0.226

**N=C(CC1CCC1)OCCCl, C8H14ClNO**

25
C8H14ClNO
N 1.602 0.767 1.933
C 1.169 0.010 1.008
C 0.131 -1.069 1.095
C -1.169 -0.666 0.416
C -2.324 -1.691 0.397
C -2.688 -1.177 -1.013
C -1.250 -0.626 -1.126
O 1.616 0.135 -0.259
C 2.582 1.156 -0.496
C 1.967 2.533 -0.561
Cl 0.818 2.675 -1.921
H 1.165 0.515 2.813
H 0.518 -1.971 0.616
H -0.051 -1.294 2.146
H -1.525 0.281 0.829
H -3.075 -1.633 1.183
H -1.930 -2.707 0.353
H -3.015 -1.906 -1.751
H -3.417 -0.370 -0.961
H -1.087 0.327 -1.621
H -0.576 -1.368 -1.556
H 3.039 0.897 -1.447
H 3.327 1.147 0.299
H 2.745 3.274 -0.724
H 1.427 2.761 0.349

Rotational constants (GHz): 1.289, 0.606, 0.452